Conformers, computed (isolated molecules, atoms numbered as in the SMILES, hydrogens last, ±0.4 kJ/mol)

**CS[C@H]1CCCCC[C@H]1SC[C@H]1NCCN[C@@H]2CCC[C@@H]21**

conformer	shape	ΔE (kJ/mol)
1	C1-S2-C3-C4 76°; C8-C9-S10-C11 -67°; C9-S10-C11-C12 96°; S10-C11-C12-N13 60°	0.0
2	C1-S2-C3-C4 61°; C8-C9-S10-C11 -149°; C9-S10-C11-C12 51°; S10-C11-C12-N13 41°	6.7
3	C1-S2-C3-C4 157°; C8-C9-S10-C11 -94°; C9-S10-C11-C12 180°; S10-C11-C12-N13 179°	8.2
4	C1-S2-C3-C4 66°; C8-C9-S10-C11 -153°; C9-S10-C11-C12 169°; S10-C11-C12-N13 -69°	9.0
5	C1-S2-C3-C4 -51°; C8-C9-S10-C11 -71°; C9-S10-C11-C12 -173°; S10-C11-C12-N13 -67°	12.9

**CS[C@H]1CCCCC[C@H]1SC[C@@H]1NCCN[C@H]2CCC[C@H]21**

conformer	shape	ΔE (kJ/mol)
1	C1-S2-C3-C4 -38°; C8-C9-S10-C11 -90°; C9-S10-C11-C12 -84°; S10-C11-C12-N13 71°	0.0
2	C1-S2-C3-C4 73°; C8-C9-S10-C11 -127°; C9-S10-C11-C12 86°; S10-C11-C12-N13 -66°	7.4
3	C1-S2-C3-C4 -42°; C8-C9-S10-C11 -91°; C9-S10-C11-C12 -78°; S10-C11-C12-N13 -64°	9.7
4	C1-S2-C3-C4 138°; C8-C9-S10-C11 -66°; C9-S10-C11-C12 -63°; S10-C11-C12-N13 78°	10.3
5	C1-S2-C3-C4 -70°; C8-C9-S10-C11 -68°; C9-S10-C11-C12 -53°; S10-C11-C12-N13 -54°	14.5

**C#CCC(=O)CCC(=O)C1CC1**

conformer	shape	ΔE (kJ/mol)
1	C2-C3-C4-O5 133°; C3-C4-C6-C7 -144°; C4-C6-C7-C8 64°; C6-C7-C8-O9 0°; C7-C8-C10-C11 -149°	0.0
2	C2-C3-C4-O5 10°; C3-C4-C6-C7 -143°; C4-C6-C7-C8 66°; C6-C7-C8-O9 0°; C7-C8-C10-C11 144°	5.0
3	C2-C3-C4-O5 -127°; C3-C4-C6-C7 -178°; C4-C6-C7-C8 -175°; C6-C7-C8-O9 2°; C7-C8-C10-C11 -146°	8.1
4	C2-C3-C4-O5 1°; C3-C4-C6-C7 -179°; C4-C6-C7-C8 -180°; C6-C7-C8-O9 0°; C7-C8-C10-C11 -147°	11.4
5	C2-C3-C4-O5 -125°; C3-C4-C6-C7 -122°; C4-C6-C7-C8 -173°; C6-C7-C8-O9 3°; C7-C8-C10-C11 -148°	11.5

**O=C1N[C@H](c2ccncc2)[C@@H]1C1CC1**

conformer	shape	ΔE (kJ/mol)
1	N3-C4-C5-C6 -12°; C4-C11-C12-C13 -147°	0.0
2	N3-C4-C5-C6 -15°; C4-C11-C12-C13 92°	2.5

**CC(=O)O[C@H]1C[C@@H](Br)CCC1=O**

conformer	shape	ΔE (kJ/mol)
1	C1-C2-O4-C5 172°; C2-O4-C5-C6 166°	0.0
2	C1-C2-O4-C5 180°; C2-O4-C5-C6 87°	6.9
3	C1-C2-O4-C5 -172°; C2-O4-C5-C6 -71°	9.7
4	C1-C2-O4-C5 -177°; C2-O4-C5-C6 75°	11.7
5	C1-C2-O4-C5 171°; C2-O4-C5-C6 162°	17.8

**Cl[C@H]1CN[C@]23CCC[C@@H](Nc4ccccc4)[C@@H]2C[C@H]13**

conformer	shape	ΔE (kJ/mol)
1	C8-C9-N10-C11 -66°; C9-N10-C11-C12 159°; N4 on C5 axial; C19 on C5 equatorial; N10 on C9 equatorial; C18 on C17 equatorial	0.0
2	C8-C9-N10-C11 -63°; C9-N10-C11-C12 161°	2.3
3	C8-C9-N10-C11 178°; C9-N10-C11-C12 -154°	4.2
4	C8-C9-N10-C11 -84°; C9-N10-C11-C12 18°	12.7
5	C8-C9-N10-C11 -63°; C9-N10-C11-C12 164°	15.1